Conformers, computed (isolated molecules, atoms numbered as in the SMILES, hydrogens last, from a machine-learned potential, ±0.1 kcal/mol):

**N#CC[C@@H]1O[C@H]1OC(F)(F)F**

conformer: shape | relative energy (kcal/mol)
1: C2-C3-C4-O5 164°; O5-C6-O7-C8 -94°; C6-O7-C8-F9 57° | 0.00
2: C2-C3-C4-O5 -81°; O5-C6-O7-C8 -95°; C6-O7-C8-F9 178° | 0.48
3: C2-C3-C4-O5 165°; O5-C6-O7-C8 162°; C6-O7-C8-F9 -62° | 1.19
4: C2-C3-C4-O5 -80°; O5-C6-O7-C8 167°; C6-O7-C8-F9 60° | 1.46

**N#CC[C@@H]1O[C@@H]1c1ccc(C(F)(F)F)cc1**

1: C2-C3-C4-O5 161°; O5-C6-C7-C8 -169°; C9-C10-C11-F12 102° | 0.00
2: C2-C3-C4-O5 -78°; O5-C6-C7-C8 3°; C9-C10-C11-F12 30° | 0.73
3: C2-C3-C4-O5 -77°; O5-C6-C7-C8 2°; C9-C10-C11-F12 5° | 0.73
4: C2-C3-C4-O5 -77°; O5-C6-C7-C8 -178°; C9-C10-C11-F12 171° | 0.74

**N#CC[C@@H]1O[C@H]1c1ccc(C(F)(F)F)cc1**

1: C2-C3-C4-O5 159°; O5-C6-C7-C8 17°; C9-C10-C11-F12 61° | 0.00
2: C2-C3-C4-O5 -81°; O5-C6-C7-C8 -164°; C9-C10-C11-F12 -179° | 0.60

**N#Cc1ccc([C@@H]2O[C@@H]2C(F)F)cc1**

1: C5-C6-C7-O8 -6°; O8-C9-C10-F11 82° | 0.00
2: C5-C6-C7-O8 169°; O8-C9-C10-F11 -46° | 2.58
3: C5-C6-C7-O8 175°; O8-C9-C10-F11 88° | 2.80

**N#Cc1ccc([C@@H]2O[C@H]2C2CC2)cc1**

1: C5-C6-C7-O8 -165°; O8-C9-C10-C11 -47° | 0.00
2: C5-C6-C7-O8 -163°; O8-C9-C10-C11 -99° | 0.66
3: C5-C6-C7-O8 -166°; O8-C9-C10-C11 126° | 1.48

**N#Cc1ccc([C@@H]2O[C@@H]2CF)cc1**

1: C5-C6-C7-O8 -5°; O8-C9-C10-F11 -167° | 0.00
2: C5-C6-C7-O8 176°; O8-C9-C10-F11 -47° | 2.27